Tautomeric equilibria, computed (gas phase, 298.15 K, machine-learned potential, ±0.5 kcal/mol)

{"tautomer_a": "CC(=O)NC(C)(C)CC(=O)O", "tautomer_b": "C=C(O)NC(C)(C)C=C(O)O", "delta_h_a_to_b_kcal_per_mol": 45.5, "delta_g_a_to_b_kcal_per_mol": 47.2, "b_at_equilibrium": "<1"}
{"tautomer_a": "CC(=O)NC(C)(C)CC(=O)O", "tautomer_b": "CC(=O)NC(C)(C)C=C(O)O", "delta_h_a_to_b_kcal_per_mol": 26.4, "delta_g_a_to_b_kcal_per_mol": 26.5, "b_at_equilibrium": "<1"}
{"tautomer_a": "CC(=O)NC(C)(C)CC(=O)O", "tautomer_b": "C=C(O)NC(C)(C)CC(=O)O", "delta_h_a_to_b_kcal_per_mol": 26.2, "delta_g_a_to_b_kcal_per_mol": 27.4, "b_at_equilibrium": "<1"}
{"tautomer_a": "CC(=O)NC(C)(C)CC(=O)O", "tautomer_b": "CC(O)=NC(C)(C)C=C(O)O", "delta_h_a_to_b_kcal_per_mol": 35.9, "delta_g_a_to_b_kcal_per_mol": 37.1, "b_at_equilibrium": "<1"}
{"tautomer_a": "CC(=O)NC(C)(C)CC(F)(F)F", "tautomer_b": "CC(O)=NC(C)(C)CC(F)(F)F", "delta_h_a_to_b_kcal_per_mol": 16.6, "delta_g_a_to_b_kcal_per_mol": 17.2, "b_at_equilibrium": "<1"}
{"tautomer_a": "CC(=O)NC(C)(C)CC(F)(F)F", "tautomer_b": "C=C(O)NC(C)(C)CC(F)(F)F", "delta_h_a_to_b_kcal_per_mol": 26.9, "delta_g_a_to_b_kcal_per_mol": 28.1, "b_at_equilibrium": "<1"}
{"tautomer_a": "CC(=O)NC(C)(C)CCc1ccccc1", "tautomer_b": "CC(O)=NC(C)(C)CCc1ccccc1", "delta_h_a_to_b_kcal_per_mol": 17.1, "delta_g_a_to_b_kcal_per_mol": 17.6, "b_at_equilibrium": "<1"}
{"tautomer_a": "CC(=O)NC(C)(C)CCc1ccccc1", "tautomer_b": "C=C(O)NC(C)(C)CCc1ccccc1", "delta_h_a_to_b_kcal_per_mol": 26.9, "delta_g_a_to_b_kcal_per_mol": 26.6, "b_at_equilibrium": "<1"}
{"tautomer_a": "CC(=O)NC(C)(C)CF", "tautomer_b": "C=C(O)NC(C)(C)CF", "delta_h_a_to_b_kcal_per_mol": 26.3, "delta_g_a_to_b_kcal_per_mol": 27.4, "b_at_equilibrium": "<1"}
{"tautomer_a": "CC(=O)NC(C)(C)CF", "tautomer_b": "CC(O)=NC(C)(C)CF", "delta_h_a_to_b_kcal_per_mol": 14.3, "delta_g_a_to_b_kcal_per_mol": 15.1, "b_at_equilibrium": "<1"}
{"tautomer_a": "CC(=O)NC(C)(C)COC(C)=O", "tautomer_b": "C=C(O)OCC(C)(C)NC(C)=O", "delta_h_a_to_b_kcal_per_mol": 27.2, "delta_g_a_to_b_kcal_per_mol": 27.2, "b_at_equilibrium": "<1"}
{"tautomer_a": "CC(=O)NC(C)(C)COC(C)=O", "tautomer_b": "C=C(O)NC(C)(C)COC(=C)O", "delta_h_a_to_b_kcal_per_mol": 53.1, "delta_g_a_to_b_kcal_per_mol": 55.9, "b_at_equilibrium": "<1"}
{"tautomer_a": "CC(=O)NC(C)(C)COC(C)=O", "tautomer_b": "C=C(O)NC(C)(C)COC(C)=O", "delta_h_a_to_b_kcal_per_mol": 27.5, "delta_g_a_to_b_kcal_per_mol": 28.1, "b_at_equilibrium": "<1"}
{"tautomer_a": "CC(=O)NC(C)(C)COC(C)=O", "tautomer_b": "C=C(O)OCC(C)(C)N=C(C)O", "delta_h_a_to_b_kcal_per_mol": 40.6, "delta_g_a_to_b_kcal_per_mol": 41.9, "b_at_equilibrium": "<1"}
{"tautomer_a": "CC(=O)NC(C)(C)CS", "tautomer_b": "CC(O)=NC(C)(C)CS", "delta_h_a_to_b_kcal_per_mol": 16.7, "delta_g_a_to_b_kcal_per_mol": 17.8, "b_at_equilibrium": "<1"}
{"tautomer_a": "CC(=O)NC(C)(C)CS", "tautomer_b": "C=C(O)NC(C)(C)CS", "delta_h_a_to_b_kcal_per_mol": 27.0, "delta_g_a_to_b_kcal_per_mol": 28.5, "b_at_equilibrium": "<1"}
{"tautomer_a": "CC(=O)NC(C)(C)C[N+](=O)[O-]", "tautomer_b": "CC(=O)NC(C)(C)C=[N+]([O-])O", "delta_h_a_to_b_kcal_per_mol": 12.9, "delta_g_a_to_b_kcal_per_mol": 12.5, "b_at_equilibrium": "<1"}
{"tautomer_a": "CC(=O)NC(C)(C)C[N+](=O)[O-]", "tautomer_b": "CC(O)=NC(C)(C)C[N+](=O)[O-]", "delta_h_a_to_b_kcal_per_mol": 16.3, "delta_g_a_to_b_kcal_per_mol": 16.5, "b_at_equilibrium": "<1"}
{"tautomer_a": "CC(=O)NC(C)(C)C[N+](=O)[O-]", "tautomer_b": "C=C(O)NC(C)(C)C[N+](=O)[O-]", "delta_h_a_to_b_kcal_per_mol": 26.6, "delta_g_a_to_b_kcal_per_mol": 27.6, "b_at_equilibrium": "<1"}
{"tautomer_a": "CC(=O)NC(C)(C)C[N+](=O)[O-]", "tautomer_b": "CC(O)=NC(C)(C)C=[N+]([O-])O", "delta_h_a_to_b_kcal_per_mol": 25.3, "delta_g_a_to_b_kcal_per_mol": 26.2, "b_at_equilibrium": "<1"}
{"tautomer_a": "CC(=O)NCC(C)(C)Br", "tautomer_b": "C=C(O)NCC(C)(C)Br", "delta_h_a_to_b_kcal_per_mol": 25.8, "delta_g_a_to_b_kcal_per_mol": 26.5, "b_at_equilibrium": "<1"}